## Computed bond lengths and angles (isolated molecules, atoms numbered as in the SMILES, hydrogens last)

### O=S(=O)(Nc1ccccc1)[C@H]1CCC[C@H]2OCNC[C@@H]2CC1

bond	length (Å)
O1=S2	1.427
S2=O3	1.428
S2-N4	1.649
N4-C5	1.420
C5:C6	1.393
C6:C7	1.390
C7:C8	1.389
C8:C9	1.392
C9:C10	1.389
S2-C11	1.799
C11-C12	1.537
C12-C13	1.537
C13-C14	1.525
C14-C15	1.515
C15-O16	1.422
O16-C17	1.422
C17-N18	1.436
N18-C19	1.459
C19-C20	1.530
C20-C21	1.532
C21-C22	1.531
C10:C5	1.394
C22-C11	1.532
C20-C15	1.529

angle	value (degrees)
O1-S2-O3	121.1
O1-S2-N4	107.9
O1-S2-C11	107.9
O3-S2-N4	104.4
O3-S2-C11	107.6
N4-S2-C11	107.3
S2-N4-C5	123.7
N4-C5-C6	119.2
N4-C5-C10	120.7
C6-C5-C10	120.0
C5-C6-C7	120.1
C6-C7-C8	120.1
C7-C8-C9	119.5
C8-C9-C10	120.8

### O=S(=O)(Nc1ccccc1)[C@H]1CCC[C@@H]2OCNC[C@@H]2CC1

bond	length (Å)
O1=S2	1.429
S2=O3	1.427
S2-N4	1.651
N4-C5	1.416
C5:C6	1.394
C6:C7	1.389
C7:C8	1.390
C8:C9	1.391
C9:C10	1.390
S2-C11	1.792
C11-C12	1.534
C12-C13	1.535
C13-C14	1.525
C14-C15	1.516
C15-O16	1.426
O16-C17	1.420
C17-N18	1.434
N18-C19	1.458
C19-C20	1.534
C20-C21	1.537
C21-C22	1.531
C10:C5	1.394
C22-C11	1.534
C20-C15	1.535

angle	value (degrees)
O1-S2-O3	121.0
O1-S2-N4	104.5
O1-S2-C11	109.5
O3-S2-N4	108.0
O3-S2-C11	107.3
N4-S2-C11	105.5
S2-N4-C5	123.1
N4-C5-C6	118.6
N4-C5-C10	121.4
C6-C5-C10	120.0
C5-C6-C7	120.1
C6-C7-C8	120.2
C7-C8-C9	119.4
C8-C9-C10	121.0